Bond strengths (calculated, isolated molecules, 298.15 K, ±0.6 kcal/mol)

**CN(C)N1CCC([N+](=O)[O-])CC1=O**

| bond | radicals formed | bond dissociation enthalpy (kcal/mol) |
| --- | --- | --- |
| C-H | CN(C)N1C[CH]C([N+](=O)[O-])CC1=O + hydrogen atom ([H]) | 100.2 |
| C-H | [CH2]N(C)N1CCC([N+](=O)[O-])CC1=O + hydrogen atom ([H]) | 96.7 |
| C-H | CN(C)N1CCC([N+](=O)[O-])[CH]C1=O + hydrogen atom ([H]) | 96.4 |
| C-H | CN(C)N1CC[C]([N+](=O)[O-])CC1=O + hydrogen atom ([H]) | 94.5 |
| C-H | CN(C)N1[CH]CC([N+](=O)[O-])CC1=O + hydrogen atom ([H]) | 91.6 |
| C-N | methyl radical ([CH3]) + C[N]N1CCC([N+](=O)[O-])CC1=O | 70.8 |
| N-N | C[N]C + O=C1CC([N+](=O)[O-])CC[N]1 | 70.5 |
| C-N | CN(C)N1CC[CH]CC1=O + O=[N+][O-] | 61.7 |

**CC(=O)c1cccc(C(C)(C)C)c1F**

| bond | radicals formed | bond dissociation enthalpy (kcal/mol) |
| --- | --- | --- |
| C-F | CC(=O)c1[c]c(C(C)(C)C)ccc1 + fluorine atom ([F]) | 121.1 |
| C-H | CC(=O)c1[c]ccc(C(C)(C)C)c1F + hydrogen atom ([H]) | 114.6 |
| C-H | CC(=O)c1c[c]cc(C(C)(C)C)c1F + hydrogen atom ([H]) | 113.3 |
| C-H | CC(=O)c1cc[c]c(C(C)(C)C)c1F + hydrogen atom ([H]) | 111.2 |
| C-H | [CH2]C(C)(C)c1cccc(C(C)=O)c1F + hydrogen atom ([H]) | 102.1 |
| C-C | CC(=O)c1ccc[c]c1F + tert-butyl radical (C[C](C)C) | 99.8 |
| C-C | acetyl radical (C[C]=O) + CC(C)(C)c1ccc[c]c1F | 97.6 |
| C-H | [CH2]C(=O)c1cccc(C(C)(C)C)c1F + hydrogen atom ([H]) | 96.1 |
| C-C | methyl radical ([CH3]) + CC(C)(C)c1cccc([C]=O)c1F | 84.8 |
| C-C | C[C](C)c1cccc(C(C)=O)c1F + methyl radical ([CH3]) | 77.4 |

**C=CC(CF)CC(C=C)P(C)C**

| bond | radicals formed | bond dissociation enthalpy (kcal/mol) |
| --- | --- | --- |
| C-F | [CH2]C(C=C)CC(C=C)P(C)C + fluorine atom ([F]) | 113.0 |
| C-H | [CH]=CC(CF)CC(C=C)P(C)C + hydrogen atom ([H]) | 111.4 |
| C-H | [CH]=CC(CC(C=C)CF)P(C)C + hydrogen atom ([H]) | 111.0 |
| C-H | C=[C]C(CF)CC(C=C)P(C)C + hydrogen atom ([H]) | 108.7 |
| C-H | C=[C]C(CC(C=C)CF)P(C)C + hydrogen atom ([H]) | 107.9 |
| C-H | C=CC([CH]F)CC(C=C)P(C)C + hydrogen atom ([H]) | 100.4 |
| C-C | vinyl radical ([CH]=C) + C=CC(C[CH]CF)P(C)C | 100.2 |
| C-H | C=CC([CH]C(C=C)P(C)C)CF + hydrogen atom ([H]) | 98.3 |
| C-H | [CH2]P(C)C(C=C)CC(C=C)CF + hydrogen atom ([H]) | 97.3 |
| C-C | C=CC(CF)C[CH]P(C)C + vinyl radical ([CH]=C) | 95.7 |
| C-H | C=C[C](CF)CC(C=C)P(C)C + hydrogen atom ([H]) | 85.6 |
| C-H | C=C[C](CC(C=C)CF)P(C)C + hydrogen atom ([H]) | 84.7 |
| C-C | C=C[CH]CC(C=C)P(C)C + [CH2]F | 77.7 |
| C-C | C=C[CH]CF + [CH2]C(C=C)P(C)C | 74.5 |
| C-P | C=CC(CF)CC(C=C)[P]C + methyl radical ([CH3]) | 74.2 |
| C-C | [CH2]C(C=C)CF + C=C[CH]P(C)C | 74.0 |
| C-P | C=C[CH]CC(C=C)CF + C[P]C | 58.9 |

**C#CC=CCC(F)(F)F**

| bond | radicals formed | bond dissociation enthalpy (kcal/mol) |
| --- | --- | --- |
| C-C | [C]#C + [CH]=CCC(F)(F)F | 139.0 |
| C-H | [C]#CC=CCC(F)(F)F + hydrogen atom ([H]) | 131.4 |
| C-F | C#CC=CC[C](F)F + fluorine atom ([F]) | 127.8 |
| C-H | C#CC=[C]CC(F)(F)F + hydrogen atom ([H]) | 111.8 |
| C-C | [CH]=CC#C + [CH2]C(F)(F)F | 106.2 |
| C-H | C#C[C]=CCC(F)(F)F + hydrogen atom ([H]) | 102.9 |
| C-H | C#CC=C[CH]C(F)(F)F + hydrogen atom ([H]) | 84.4 |
| C-C | C#CC=C[CH2] + F[C](F)F | 82.2 |